Calculated tautomeric equilibria (gas phase, 298.15 K, from a machine-learned potential, ±1.7 kJ/mol):

tautomer A,tautomer B,ΔH (A to B) (kJ/mol),ΔG (A to B) (kJ/mol)
N#CCOC(=O)CCO,N#CCOC(O)=CCO,105.1,104.3